# Calculated reaction enthalpies from bond strengths (gas phase, 298.15 K, bond dissociation enthalpies in kcal/mol, from a machine-learned potential, ±0.4 kcal/mol)

OCS + C -> CS + CO: ΔH 7.1 kcal/mol
  broken: S-C in OCS 72.8, C-H in C 104.7
  formed: S-C in CS 74.4, C-H in CO 96.0